Conformers, calculated (isolated molecules, atoms numbered as in the SMILES, hydrogens last, ±0.1 kcal/mol)

NC(=O)[C@H](Br)CC[SiH3]

conformer	shape	ΔE (kcal/mol)
1	H9-N1-C2-O3 5°; N1-C2-C4-Br5 22°; C2-C4-C6-C7 -170°; C4-C6-C7-Si8 178°	0.00
2	H9-N1-C2-O3 -161°; N1-C2-C4-Br5 -70°; C2-C4-C6-C7 -70°; C4-C6-C7-Si8 179°	0.53
3	H9-N1-C2-O3 173°; N1-C2-C4-Br5 19°; C2-C4-C6-C7 -172°; C4-C6-C7-Si8 61°	0.55
4	H9-N1-C2-O3 -7°; N1-C2-C4-Br5 -25°; C2-C4-C6-C7 71°; C4-C6-C7-Si8 -64°	0.85
5	H9-N1-C2-O3 166°; N1-C2-C4-Br5 39°; C2-C4-C6-C7 -58°; C4-C6-C7-Si8 -68°	0.94

NC(=O)[C@H](Br)CCc1ccco1

conformer	shape	ΔE (kcal/mol)
1	H13-N1-C2-O3 174°; N1-C2-C4-Br5 15°; C2-C4-C6-C7 -171°; C4-C6-C7-C8 57°; C6-C7-C8-C9 -110°	0.00
2	H13-N1-C2-O3 8°; N1-C2-C4-Br5 37°; C2-C4-C6-C7 -63°; C4-C6-C7-C8 -64°; C6-C7-C8-C9 102°	0.20
3	H13-N1-C2-O3 -163°; N1-C2-C4-Br5 -54°; C2-C4-C6-C7 -176°; C4-C6-C7-C8 55°; C6-C7-C8-C9 -114°	0.43
4	H13-N1-C2-O3 9°; N1-C2-C4-Br5 40°; C2-C4-C6-C7 -59°; C4-C6-C7-C8 -176°; C6-C7-C8-C9 -114°	1.25
5	H13-N1-C2-O3 165°; N1-C2-C4-Br5 43°; C2-C4-C6-C7 -60°; C4-C6-C7-C8 179°; C6-C7-C8-C9 113°	1.43

NC(=O)[C@H](Br)CCc1cccs1

conformer	shape	ΔE (kcal/mol)
1	H13-N1-C2-O3 4°; N1-C2-C4-Br5 12°; C2-C4-C6-C7 -170°; C4-C6-C7-C8 55°; C6-C7-C8-C9 -112°	0.00
2	H13-N1-C2-O3 8°; N1-C2-C4-Br5 37°; C2-C4-C6-C7 -63°; C4-C6-C7-C8 -64°; C6-C7-C8-C9 96°	0.12
3	H13-N1-C2-O3 -11°; N1-C2-C4-Br5 6°; C2-C4-C6-C7 77°; C4-C6-C7-C8 -56°; C6-C7-C8-C9 -56°	0.48
4	H13-N1-C2-O3 -13°; N1-C2-C4-Br5 -74°; C2-C4-C6-C7 -66°; C4-C6-C7-C8 -54°; C6-C7-C8-C9 110°	0.49
5	H13-N1-C2-O3 -163°; N1-C2-C4-Br5 -70°; C2-C4-C6-C7 -69°; C4-C6-C7-C8 -61°; C6-C7-C8-C9 -74°	1.14

NC(=O)CC[C@H](Br)[N+](=O)[O-]

conformer	shape	ΔE (kcal/mol)
1	H11-N1-C2-O3 -7°; N1-C2-C4-C5 -167°; C2-C4-C5-C6 63°; C4-C5-C6-Br7 177°; C5-C6-N8-O9 -116°	0.00
2	H11-N1-C2-O3 2°; N1-C2-C4-C5 180°; C2-C4-C5-C6 -64°; C4-C5-C6-Br7 -63°; C5-C6-N8-O9 -142°	0.64
3	H11-N1-C2-O3 177°; N1-C2-C4-C5 152°; C2-C4-C5-C6 169°; C4-C5-C6-Br7 178°; C5-C6-N8-O9 -123°	1.62
4	H11-N1-C2-O3 -162°; N1-C2-C4-C5 -159°; C2-C4-C5-C6 85°; C4-C5-C6-Br7 64°; C5-C6-N8-O9 -100°	1.92
5	H11-N1-C2-O3 176°; N1-C2-C4-C5 -171°; C2-C4-C5-C6 -177°; C4-C5-C6-Br7 61°; C5-C6-N8-O9 91°	1.93

NC(=O)CC[C@H](Br)c1ccc([N+](=O)[O-])cc1

conformer	shape	ΔE (kcal/mol)
1	H17-N1-C2-O3 175°; N1-C2-C4-C5 166°; C2-C4-C5-C6 -63°; C4-C5-C6-Br7 -62°; C5-C6-C8-C9 64°	0.00
2	H17-N1-C2-O3 3°; N1-C2-C4-C5 -171°; C2-C4-C5-C6 61°; C4-C5-C6-Br7 175°; C5-C6-C8-C9 -112°	0.44
3	H17-N1-C2-O3 -6°; N1-C2-C4-C5 178°; C2-C4-C5-C6 -179°; C4-C5-C6-Br7 -65°; C5-C6-C8-C9 -136°	2.02
4	H17-N1-C2-O3 5°; N1-C2-C4-C5 -179°; C2-C4-C5-C6 179°; C4-C5-C6-Br7 -178°; C5-C6-C8-C9 51°	2.32